Geometry of COC[C@@H]1C(=O)NC(=O)[C@H]1C(=O)OC, C8H11NO5, calculated (gas phase, Å, at the energy minimum)

25
C8H11NO5
C -1.82 0.04 -0.53
C 1.23 0.97 1.05
O 2.89 -0.78 -0.68
C 0.67 0.00 0.04
C -0.44 0.58 -0.83
N 1.25 -0.26 -2.21
H -2.52 0.42 -1.28
H -2.88 -3.03 -0.49
H 3.19 1.74 2.59
C -0.03 0.25 -2.26
H 2.76 0.52 3.83
H 0.36 -0.91 0.54
H -2.15 0.37 0.46
H 1.66 1.89 3.48
C 2.38 1.19 3.06
C -3.02 -1.96 -0.45
O 1.74 0.34 2.10
C 1.78 -0.40 -0.95
O -0.68 0.41 -3.26
O -1.75 -1.37 -0.59
H 1.77 -0.51 -3.04
H -0.44 1.67 -0.75
O 1.22 2.17 0.92
H -3.47 -1.69 0.51
H -3.69 -1.65 -1.25

Rotational constants (GHz): 0.965, 0.486, 0.402